Computed conformers (gas phase, atoms numbered as in the SMILES, hydrogens last, from a machine-learned potential, ±0.1 kcal/mol)

OC[C@@H]1CCC=C[C@H]1[C@H]1CO1:

conformer  shape                                                                                  energy above the lowest (kcal/mol)
1          H12-O1-C2-C3 -67°; O1-C2-C3-C4 67°; C7-C8-C9-C10 -140°                                 0.00
2          H12-O1-C2-C3 39°; O1-C2-C3-C4 170°; C7-C8-C9-C10 75°; hydrogen bond O1-H···O11 1.92 Å  0.64
3          H12-O1-C2-C3 68°; O1-C2-C3-C4 59°; C7-C8-C9-C10 -140°                                  0.98
4          H12-O1-C2-C3 -174°; O1-C2-C3-C4 -172°; C7-C8-C9-C10 -18°                               1.12
5          H12-O1-C2-C3 175°; O1-C2-C3-C4 -170°; C7-C8-C9-C10 -134°                               1.15

OC[C@@H]1CCC=C[C@@H]1F:

conformer  shape                                 energy above the lowest (kcal/mol)
1          H10-O1-C2-C3 57°; O1-C2-C3-C4 49°     0.00
2          H10-O1-C2-C3 -80°; O1-C2-C3-C4 174°   0.05
3          H10-O1-C2-C3 -58°; O1-C2-C3-C4 -161°  0.85
4          H10-O1-C2-C3 173°; O1-C2-C3-C4 -67°   0.89
5          H10-O1-C2-C3 70°; O1-C2-C3-C4 -177°   1.30

OC[C@@H]1CCC=C[C@H]1F:

conformer  shape                                 energy above the lowest (kcal/mol)
1          H10-O1-C2-C3 -45°; O1-C2-C3-C4 -170°  0.00
2          H10-O1-C2-C3 173°; O1-C2-C3-C4 57°    0.20
3          H10-O1-C2-C3 -175°; O1-C2-C3-C4 -63°  0.59
4          H10-O1-C2-C3 72°; O1-C2-C3-C4 -65°    1.25
5          H10-O1-C2-C3 64°; O1-C2-C3-C4 -174°   1.42

OCC[C@@H]1CCC=C[C@H]1CCO:

conformer  shape                                                                                                                          energy above the lowest (kcal/mol)
1          H13-O1-C2-C3 65°; O1-C2-C3-C4 80°; C2-C3-C4-C5 69°; C8-C9-C10-C11 -81°; C9-C10-C11-O12 -75°; hydrogen bond O12-H···O1 2.04 Å   0.00
2          H13-O1-C2-C3 175°; O1-C2-C3-C4 74°; C2-C3-C4-C5 60°; C8-C9-C10-C11 -171°; C9-C10-C11-O12 57°; hydrogen bond O12-H···O1 1.92 Å  0.49
3          H13-O1-C2-C3 60°; O1-C2-C3-C4 -175°; C2-C3-C4-C5 -62°; C8-C9-C10-C11 73°; C9-C10-C11-O12 -64°                                  1.22
4          H13-O1-C2-C3 -177°; O1-C2-C3-C4 -57°; C2-C3-C4-C5 -57°; C8-C9-C10-C11 -61°; C9-C10-C11-O12 -175°                               1.41
5          H13-O1-C2-C3 179°; O1-C2-C3-C4 -66°; C2-C3-C4-C5 -77°; C8-C9-C10-C11 -78°; C9-C10-C11-O12 176°                                 1.45

OCC[C@@H]1CC=CCC1:

conformer  shape                                                    energy above the lowest (kcal/mol)
1          H10-O1-C2-C3 -179°; O1-C2-C3-C4 -59°; C2-C3-C4-C5 -57°   0.00
2          H10-O1-C2-C3 -61°; O1-C2-C3-C4 -57°; C2-C3-C4-C5 -58°    0.17
3          H10-O1-C2-C3 59°; O1-C2-C3-C4 -179°; C2-C3-C4-C5 -60°    0.47
4          H10-O1-C2-C3 -178°; O1-C2-C3-C4 -176°; C2-C3-C4-C5 -61°  0.49
5          H10-O1-C2-C3 176°; O1-C2-C3-C4 176°; C2-C3-C4-C5 -170°   0.68

OCC[C@@H]1CCC=C[C@@H]1Br:

conformer  shape                                                   energy above the lowest (kcal/mol)
1          H11-O1-C2-C3 66°; O1-C2-C3-C4 54°; C2-C3-C4-C5 178°     0.00
2          H11-O1-C2-C3 -67°; O1-C2-C3-C4 -60°; C2-C3-C4-C5 -72°   0.73
3          H11-O1-C2-C3 174°; O1-C2-C3-C4 173°; C2-C3-C4-C5 -180°  1.03
4          H11-O1-C2-C3 76°; O1-C2-C3-C4 -62°; C2-C3-C4-C5 -68°    1.55
5          H11-O1-C2-C3 -60°; O1-C2-C3-C4 -177°; C2-C3-C4-C5 -75°  1.63